**Bond strengths, calculated (gas phase, 298.15 K, ±0.5 kcal/mol)**

C=C(S)COC=CCN:

bond: radicals formed, bond dissociation enthalpy (kcal/mol)
C-O: [CH2]C(=C)S + NCC=C[O], 50.0
C-N: [CH2]C=COCC(=C)S + amino radical ([NH2]), 69.4
C-H: C=C(S)COC=C[CH]N + hydrogen atom ([H]), 80.0
S-H: C=C([S])COC=CCN + hydrogen atom ([H]), 80.8
C-H: C=C(S)[CH]OC=CCN + hydrogen atom ([H]), 85.1
C-S: C=[C]COC=CCN + sulfanyl radical ([SH]), 86.3
C-C: C=[C]S + [CH2]OC=CCN, 93.9
C-C: [CH]=COCC(=C)S + [CH2]N, 94.3
C-O: C=C(S)C[O] + [CH]=CCN, 100.0
N-H: C=C(S)COC=CC[NH] + hydrogen atom ([H]), 100.7
C-H: C=C(S)CO[C]=CCN + hydrogen atom ([H]), 108.8
C-H: C=C(S)COC=[C]CN + hydrogen atom ([H]), 109.6
C-H: [CH]=C(S)COC=CCN + hydrogen atom ([H]), 111.8

C=COCC(=C)B(O)O:

C-O: C=C[O] + [CH2]C(=C)B(O)O, 54.2
C-H: C=CO[CH]C(=C)B(O)O + hydrogen atom ([H]), 83.8
C-C: [CH2]OC=C + C=[C]B(O)O, 93.7
C-O: vinyl radical ([CH]=C) + C=C(C[O])B(O)O, 100.5
C-H: [CH]=C(COC=C)B(O)O + hydrogen atom ([H]), 109.9
C-H: C=[C]OCC(=C)B(O)O + hydrogen atom ([H]), 111.0
C-H: [CH]=COCC(=C)B(O)O + hydrogen atom ([H]), 113.3
C-B: C=[C]COC=C + O[B]O, 116.2
O-H: C=COCC(=C)B([O])O + hydrogen atom ([H]), 117.4
B-O: C=COCC(=C)[B]O + hydroxyl radical ([OH]), 150.9

C=COCC(=C)Br:

C-O: C=C[O] + [CH2]C(=C)Br, 51.7
C-Br: C=[C]COC=C + bromine atom ([Br]), 80.1
C-H: C=CO[CH]C(=C)Br + hydrogen atom ([H]), 85.1
C-C: [CH2]OC=C + C=[C]Br, 97.8
C-O: vinyl radical ([CH]=C) + C=C(Br)C[O], 100.5
C-H: C=[C]OCC(=C)Br + hydrogen atom ([H]), 110.1
C-H: [CH]=C(Br)COC=C + hydrogen atom ([H]), 111.4
C-H: [CH]=COCC(=C)Br + hydrogen atom ([H]), 113.0

C=COCC(=C)C#CC:

C-O: C=C[O] + [CH2]C(=C)C#CC, 52.5
C-H: C=CO[CH]C(=C)C#CC + hydrogen atom ([H]), 84.8
C-H: [CH2]C#CC(=C)COC=C + hydrogen atom ([H]), 88.2
C-C: [CH2]OC=C + C=[C]C#CC, 89.3
C-O: vinyl radical ([CH]=C) + C=C(C#CC)C[O], 100.3
C-H: C=[C]OCC(=C)C#CC + hydrogen atom ([H]), 110.0
C-H: [CH]=COCC(=C)C#CC + hydrogen atom ([H]), 113.0
C-H: [CH]=C(C#CC)COC=C + hydrogen atom ([H]), 114.0
C-C: [C]#CC(=C)COC=C + methyl radical ([CH3]), 123.6
C-C: C=[C]COC=C + [C]#CC, 136.8

C=COCC(=C)C(=C)C:

C-O: C=C[O] + [CH2]C(=C)C(=C)C, 53.7
C-H: C=CO[CH]C(=C)C(=C)C + hydrogen atom ([H]), 85.8
C-C: [CH2]OC=C + C=[C]C(=C)C, 90.3
C-H: [CH2]C(=C)C(=C)COC=C + hydrogen atom ([H]), 90.7
C-C: C=[C]C(=C)COC=C + methyl radical ([CH3]), 93.1
C-O: vinyl radical ([CH]=C) + C=C(C)C(=C)C[O], 100.5
C-H: C=[C]OCC(=C)C(=C)C + hydrogen atom ([H]), 109.4
C-H: [CH]=C(C)C(=C)COC=C + hydrogen atom ([H]), 111.1
C-C: C=[C]COC=C + C=[C]C, 111.3
C-H: [CH]=C(COC=C)C(=C)C + hydrogen atom ([H]), 112.3
C-H: [CH]=COCC(=C)C(=C)C + hydrogen atom ([H]), 112.9

C=COCC(=C)C(=O)O:

C-O: C=C[O] + [CH2]C(=C)C(=O)O, 52.4
C-H: C=CO[CH]C(=C)C(=O)O + hydrogen atom ([H]), 83.8
C-O: vinyl radical ([CH]=C) + C=C(C[O])C(=O)O, 100.8
C-C: [CH2]OC=C + C=[C]C(=O)O, 101.5
C-C: C=[C]COC=C + O=[C]O, 103.8
C-O: C=COCC(=C)[C]=O + hydroxyl radical ([OH]), 108.9
C-H: C=[C]OCC(=C)C(=O)O + hydrogen atom ([H]), 110.3
O-H: C=COCC(=C)C([O])=O + hydrogen atom ([H]), 110.3
C-H: [CH]=COCC(=C)C(=O)O + hydrogen atom ([H]), 113.2
C-H: [CH]=C(COC=C)C(=O)O + hydrogen atom ([H]), 113.5

C=COCC(=C)C(C)=O:

C-O: C=C[O] + [CH2]C(=C)C(C)=O, 53.4
C-H: C=CO[CH]C(=C)C(C)=O + hydrogen atom ([H]), 84.1
C-C: C=COCC(=C)[C]=O + methyl radical ([CH3]), 85.3
C-C: C=[C]COC=C + acetyl radical (C[C]=O), 95.7
C-H: [CH2]C(=O)C(=C)COC=C + hydrogen atom ([H]), 96.8
C-C: [CH2]OC=C + C=[C]C(C)=O, 98.4
C-O: vinyl radical ([CH]=C) + C=C(C[O])C(C)=O, 100.8
C-H: C=[C]OCC(=C)C(C)=O + hydrogen atom ([H]), 110.2
C-H: [CH]=C(COC=C)C(C)=O + hydrogen atom ([H]), 112.0
C-H: [CH]=COCC(=C)C(C)=O + hydrogen atom ([H]), 113.2

C=COCC(=C)C(C)C:

C-O: C=C[O] + [CH2]C(=C)C(C)C, 51.9
C-C: C=COCC(=C)[CH]C + methyl radical ([CH3]), 75.5
C-H: C=COCC(=C)[C](C)C + hydrogen atom ([H]), 84.7
C-H: C=CO[CH]C(=C)C(C)C + hydrogen atom ([H]), 84.7
C-C: [CH2]OC=C + C=[C]C(C)C, 96.5
C-C: C=[C]COC=C + isopropyl radical (C[CH]C), 98.1
C-O: vinyl radical ([CH]=C) + C=C(C[O])C(C)C, 100.9
C-H: [CH2]C(C)C(=C)COC=C + hydrogen atom ([H]), 102.1
C-H: C=[C]OCC(=C)C(C)C + hydrogen atom ([H]), 109.7
C-H: [CH]=C(COC=C)C(C)C + hydrogen atom ([H]), 111.7
C-H: [CH]=COCC(=C)C(C)C + hydrogen atom ([H]), 112.8